# Enthalpies of isomers, computed (gas phase, 298.15 K)

## C6H8O3 (±1.7 kJ/mol)

isomer: relative enthalpy (kJ/mol)
CCC(=O)C(=O)[C@H]1CO1: 137.8
C=CCC(=O)C(=O)CO: 89.6
O=C(O)CC(=O)C1CC1: 0.0
CC(C)C(=O)C(=O)C=O: 68.1
CCC(=O)CC(=O)C=O: 35.6

## C9H9NO2 (±2 kJ/mol)

Nc1ccc(C(=O)[C@H]2CO2)cc1: 0.0
Nc1ccc([C@H]2O[C@@H]2C=O)cc1: 8.2
c1ccc(OC2=NOCC2)cc1: 92.2
CC(=O)[C@H]1O[C@@H]1c1ccncc1: 11.2
C#C[C@H](C=C)OC(=O)CCC#N: 124.0

## C8H13N (±0.8 kJ/mol)

CC#C[C@H]1CC[C@H](N)C1: 0.0
CC#C[C@H]1CC[C@@H](N)C1: 3.3